Reaction energies, calculated (gas phase, 298.15 K, from a machine-learned potential, ±0.6 kcal/mol)

reaction: ΔH (kcal/mol) | Gibbs energy of reaction (kcal/mol)
- COOC1CCCC1C(N)=O → COOC1CCCC1C#N + water, O: 17.6 | 6.1